# Electron affinities of radicals (calculated, isolated molecules, 298.15 K, ±0.5 kcal/mol)

radical	anion	electron affinity (kcal/mol)
CC(=O)C1CC(=O)N(C[NH])C1	CC(=O)C1CC(=O)N(C[NH-])C1	41.6
CC(=O)C1[CH]C(=O)N(C(C)C)C1	CC(=O)C1[CH-]C(=O)N(C(C)C)C1	42.3
CC(=O)C1[CH]C(=O)N(C)C1	CC(=O)C1[CH-]C(=O)N(C)C1	44.2
CC(=O)[C]1CC(=O)N(C(C)C)C1	CC(=O)[C-]1CC(=O)N(C(C)C)C1	44.8
CC(=O)[C]1CC(=O)N(C2CC2)C1	CC(=O)[C-]1CC(=O)N(C2CC2)C1	45.0
CC(=O)[C]1CC(=O)N(C)C1	CC(=O)[C-]1CC(=O)N(C)C1	45.1
CC(=O)C1[CH]C(=O)N(CN)C1	CC(=O)C1[CH-]C(=O)N(CN)C1	45.3
CC(=O)C1[CH]C(=O)N(C2CC2)C1	CC(=O)C1[CH-]C(=O)N(C2CC2)C1	46.0
CC(=O)[C]1CC(=O)N(CN)C1	CC(=O)[C-]1CC(=O)N(CN)C1	47.3
CC(=O)[C]1CC(=O)N(C(N)=O)C1	CC(=O)[C-]1CC(=O)N(C(N)=O)C1	49.7
CC(=O)[C]1CC(=O)N(C(F)(F)F)C1	CC(=O)[C-]1CC(=O)N(C(F)(F)F)C1	53.5
[CH2]C(=O)C1CC(=O)N(C2CC2)C1	[CH2-]C(=O)C1CC(=O)N(C2CC2)C1	53.5
[CH2]C(=O)C1CC(=O)N(C(C)C)C1	[CH2-]C(=O)C1CC(=O)N(C(C)C)C1	53.7
[CH2]C(=O)C1CC(=O)N(C)C1	[CH2-]C(=O)C1CC(=O)N(C)C1	54.0
[CH2]C(=O)C1CC(=O)N(CN)C1	[CH2-]C(=O)C1CC(=O)N(CN)C1	56.2
[CH2]C(=O)C1CC(=O)N(C(N)=O)C1	[CH2-]C(=O)C1CC(=O)N(C(N)=O)C1	57.9
CC(=O)C1[CH]C(=O)N(C(F)(F)F)C1	CC(=O)C1[CH-]C(=O)N(C(F)(F)F)C1	58.4
CC(=O)C1[CH]C(=O)N(C(N)=O)C1	CC(=O)C1[CH-]C(=O)N(C(N)=O)C1	59.4
[CH2]C(=O)C1CC(=O)N(C(F)(F)F)C1	[CH2-]C(=O)C1CC(=O)N(C(F)(F)F)C1	60.8
CC(=O)C1CC(=O)N(C([NH])=O)C1	CC(=O)C1CC(=O)N(C([NH-])=O)C1	73.2